Isomers (computed, isolated molecules, 298.15 K):

C10H11FN2S (±3 kJ/mol)

| isomer | ΔH relative to the lowest isomer listed (kJ/mol) |
| --- | --- |
| C[C@H](CF)Sc1n[nH]c2ccccc12 | 0 |
| C=C(C)NC(=S)Nc1ccc(F)cc1 | 4 |
| CS[C@](N)(C#N)Cc1ccc(F)cc1 | 4 |
| C=CCNC(=S)Nc1ccc(F)cc1 | 21 |

C8H9NS (±1.9 kJ/mol)

| isomer | ΔH relative to the lowest isomer listed (kJ/mol) |
| --- | --- |
| C=Cc1ccnc(SC)c1 | 0 |
| C=Cc1cc(SC)ccn1 | 3 |
| Sc1ccnc(C2CC2)c1 | 23 |
| Sc1cc(C2CC2)ccn1 | 25 |

C16H13N5O2 (±4 kJ/mol)

| isomer | ΔH relative to the lowest isomer listed (kJ/mol) |
| --- | --- |
| CC(=O)Nc1ccc2nc(C(=O)Nc3cccnn3)ccc2c1 | 0 |
| O=C(O)c1cc2c(cc1Nc1ncnc3ccnnc13)CCC2 | 19 |
| N[C@H](C=O)c1ccc(NC(=O)c2cnc3ccnnc3c2)cc1 | 145 |